## Calculated vibrations (gas phase, harmonic)

### C=C[C@H](C[C@@H](C=C)c1ccc(OC)cc1)C(=C)C, C17H22O

Harmonic vibrations (cm^-1): 27, 33, 46, 66, 79, 82, 88, 96, 139, 154, 180, 191, 225, 226, 264, 274, 310, 324, 367, 397, 413, 423, 440, 456, 484, 540, 549, 566, 597, 648, 651, 679, 726, 737, 766, 800, 824, 835, 846, 915, 931, 933, 935, 943, 949, 975, 987, 992, 1015, 1023, 1030, 1033, 1039, 1071, 1083, 1088, 1122, 1152, 1154, 1183, 1197, 1204, 1213, 1227, 1264, 1285, 1304, 1309, 1317, 1322, 1329, 1337, 1349, 1379, 1388, 1413, 1451, 1453, 1454, 1463, 1479, 1484, 1497, 1506, 1507, 1518, 1553, 1629, 1663, 1684, 1688, 1699, 3020, 3024, 3028, 3032, 3042, 3079, 3088, 3090, 3126, 3135, 3136, 3142, 3144, 3155, 3157, 3171, 3177, 3204, 3217, 3225, 3234, 3239
Zero-point energy: 906.4 kJ/mol
Entropy at 298.15 K (vibrations below 60 cm^-1 counted as 60): 592.5 J/(mol K)
Rotational constants (GHz): 0.592, 0.241, 0.218

### C[S@](=O)CNC(=O)CCl, C4H8ClNO2S

Harmonic vibrations (cm^-1): 30, 54, 74, 85, 171, 221, 240, 256, 333, 346, 412, 486, 542, 616, 642, 672, 706, 785, 851, 938, 951, 960, 1018, 1106, 1140, 1206, 1234, 1283, 1298, 1320, 1339, 1444, 1453, 1461, 1474, 1568, 1740, 3049, 3076, 3108, 3149, 3157, 3162, 3171, 3605
Zero-point energy: 334.5 kJ/mol
Entropy at 298.15 K (vibrations below 60 cm^-1 counted as 60): 433.5 J/(mol K)
Rotational constants (GHz): 1.846, 0.677, 0.572

### N#CCC1=C[C@H]1C(F)F, C6H5F2N

Harmonic vibrations (cm^-1): 40, 45, 95, 132, 234, 304, 348, 358, 455, 488, 548, 719, 764, 793, 920, 929, 942, 1006, 1036, 1074, 1099, 1150, 1225, 1242, 1359, 1369, 1409, 1414, 1461, 1845, 2306, 3060, 3093, 3100, 3103, 3305
Zero-point energy: 255.8 kJ/mol
Entropy at 298.15 K (vibrations below 60 cm^-1 counted as 60): 394.9 J/(mol K)
Rotational constants (GHz): 3.793, 0.806, 0.783

### C=C[C@H](COC)OC(=O)CCl, C7H11ClO3

Harmonic vibrations (cm^-1): 32, 57, 64, 79, 108, 118, 150, 181, 226, 251, 304, 331, 382, 426, 490, 545, 581, 672, 696, 813, 889, 946, 950, 956, 961, 984, 1018, 1067, 1109, 1148, 1189, 1199, 1205, 1210, 1242, 1308, 1319, 1328, 1342, 1374, 1418, 1462, 1470, 1478, 1494, 1502, 1521, 1698, 1822, 3007, 3011, 3086, 3090, 3098, 3112, 3147, 3148, 3158, 3165, 3242
Zero-point energy: 462.8 kJ/mol
Entropy at 298.15 K (vibrations below 60 cm^-1 counted as 60): 474.9 J/(mol K)
Rotational constants (GHz): 1.360, 0.529, 0.430

### COC(=O)c1ccsc1, C6H6O2S

Harmonic vibrations (cm^-1): 66, 108, 146, 157, 218, 325, 363, 468, 479, 586, 638, 710, 763, 779, 840, 850, 891, 920, 927, 1016, 1093, 1136, 1186, 1219, 1228, 1306, 1440, 1453, 1483, 1496, 1509, 1567, 1779, 3066, 3148, 3180, 3235, 3259, 3264
Zero-point energy: 288.9 kJ/mol
Entropy at 298.15 K (vibrations below 60 cm^-1 counted as 60): 383.6 J/(mol K)
Rotational constants (GHz): 3.876, 0.819, 0.679